Calculated tautomeric equilibria (isolated molecules, 298.15 K, ±1.2 to 3 kJ/mol)

tautomer A: tautomer B, ΔH (A to B) (kJ/mol), ΔG (A to B) (kJ/mol), B at equilibrium (%)
C#CCCN=O: C#CCC=NO, -61, -61, >99
C=C(C)C(CN(C)C)N=O: C=C(C)C(CN(C)C)=NO, -78, -76, >99
C=C(C)C(CP(C)C)N=O: C=C(C)C(CP(C)C)=NO, -86, -82, >99
C=C(C)C(Cc1ccc(C#N)cc1)N=O: C=C(C)C(Cc1ccc(C#N)cc1)=NO, -86, -82, >99
C=C(C)CC(N=O)NC(C)=O: C=C(C)CC(=NO)NC(C)=O, -85, -83, >99
C=C(C)CC(N=O)NC(C)=O: C=C(C)CC(=NC(=C)O)NO, 43, 48, <1
C=C(C)CC(N=O)NC(C)=O: C=C(C)CC(N=C(C)O)=NO, -43, -39, >99
C=C(C)CC(N=O)NC(C)=O: C=C(C)CC(=NO)NC(=C)O, 14, 17, <1
C=CC(CC#CC)N=O: C=CC(CC#CC)=NO, -80, -76, >99